Computed bonds broken and formed (gas phase, 298.15 K, bond dissociation enthalpies in kcal/mol, ±0.5 kcal/mol)

COC(=O)C(C)CN + OO -> COC(=O)C(C)CO + NO
Broken: C-N in COC(=O)C(C)CN 87.4, O-O in OO 50.1
Formed: C-O in COC(=O)C(C)CO 96.8, N-O in NO 63.6
ΔH = 137.5 - 160.4 = -22.9 kcal/mol